Distorted molecules: calculated positions (bohr) and forces (hartree/bohr, ±0.00018); atoms in the order of the SMILES, hydrogens last

NCC(=O)/C=C\[C@@H](O)C=O:

Energy above the relaxed shape: 0.1793 hartree

{"atoms": ["N", "C", "C", "O", "C", "C", "C", "O", "C", "O", "H", "H", "H", "H", "H", "H", "H", "H", "H"],
 "positions": [[-4.928, 3.853, 1.933], [-2.498, 3.367, 2.476], [-0.974, 0.974, 0.916], [-2.285, -0.261, -0.415], [1.395, 0.837, 1.16], [3.258, -0.422, 0.176], [2.311, -1.823, -2.403], [4.54, -2.018, -4.119], [1.152, -4.361, -1.832], [2.034, -6.164, -2.459], [-6.163, 1.982, 2.376], [-5.282, 4.135, 0.205], [-2.068, 2.866, 4.567], [-1.231, 4.888, 1.985], [2.221, 1.512, 3.073], [5.056, -0.801, 0.274], [0.707, -0.663, -3.253], [4.398, -4.079, -4.491], [-0.684, -4.415, -0.512]],
 "forces": [[-0.0972, -0.0838, 0.0755], [0.1071, -0.0535, 0.0279], [-0.2086, 0.0819, 0.0141], [-0.0404, -0.0409, -0.0412], [0.2319, 0.0206, 0.1431], [-0.1207, -0.0496, -0.1305], [0.0246, 0.0411, -0.0098], [-0.0496, -0.0872, 0.0147], [-0.1034, 0.1488, 0.0942], [0.086, -0.1726, -0.0699], [0.0465, 0.0729, -0.0169], [-0.0089, 0.0132, -0.0691], [-0.0127, 0.0123, -0.031], [0.001, 0.0138, 0.0021], [-0.0248, 0.0107, -0.0239], [0.0989, -0.0046, 0.0297], [0.0255, -0.0115, 0.0056], [0.013, 0.0777, 0.0108], [0.0319, 0.0107, -0.0254]]}

Bond to hydrogen, length, relaxed length, force on H away from its neighbour:
N1–H11 2.285 1.913 -0.0881
N1–H12 1.786 1.911 0.0707
C2–H13 2.193 2.067 -0.0349
C2–H14 2.040 2.065 0.0104
C5–H15 2.190 2.047 -0.0269
C6–H16 1.840 2.045 0.0992
C7–H17 2.154 2.067 -0.0274
O8–H18 2.099 1.826 -0.0791
C9–H19 2.262 2.069 -0.0410

CO/C=C(\O)CCOC:

Energy above the relaxed shape: 0.0124 hartree

{"atoms": ["C", "O", "C", "C", "O", "C", "C", "O", "C", "H", "H", "H", "H", "H", "H", "H", "H", "H", "H", "H", "H"],
 "positions": [[2.702, 5.807, -1.624], [3.825, 3.532, -0.642], [2.339, 2.2, 0.952], [2.177, -0.247, 0.733], [3.371, -1.539, -1.065], [0.704, -1.916, 2.484], [-1.405, -3.332, 1.109], [-3.152, -1.6, 0.173], [-5.08, -2.785, -1.237], [4.033, 6.707, -2.876], [2.314, 7.02, -0.118], [1.001, 5.386, -2.773], [1.348, 3.399, 2.366], [4.233, -0.316, -2.12], [-0.177, -0.74, 3.881], [1.935, -3.253, 3.372], [-0.532, -4.361, -0.439], [-2.337, -4.64, 2.392], [-6.178, -4.155, -0.052], [-6.502, -1.352, -1.736], [-4.416, -3.759, -2.789]],
 "forces": [[-0.0007, -0.0325, -0.0235], [0.0159, 0.0152, -0.0272], [-0.0195, 0.0523, 0.0241], [-0.0193, -0.0307, 0.0242], [0.0173, -0.0079, -0.0257], [-0.0139, 0.0114, -0.0165], [0.0153, 0.0004, 0.0014], [-0.01, 0.0081, -0.0067], [-0.0364, 0.0162, 0.0507], [0.0084, -0.0012, -0.0006], [-0.0117, 0.0211, 0.024], [0.0057, 0.0006, 0.0111], [0.0054, -0.0186, -0.0079], [-0.0012, -0.0038, 0.002], [-0.002, 0.0055, 0.0113], [0.008, -0.0089, 0.0064], [-0.001, -0.0075, -0.0042], [-0.0006, -0.0049, 0.0028], [0.0111, 0.0056, -0.0043], [0.0114, -0.0022, -0.0037], [0.0178, -0.018, -0.0378]]}

Bond to hydrogen, length, relaxed length, force on H away from its neighbour:
C1–H10 2.037 2.053 0.0053
C1–H11 1.972 2.064 0.0336
C1–H12 2.095 2.060 -0.0108
C3–H13 2.102 2.044 -0.0185
O5–H14 1.831 1.823 -0.0043
C6–H15 2.027 2.059 0.0118
C6–H16 2.023 2.064 0.0136
C7–H17 2.054 2.069 0.0065
C7–H18 2.056 2.072 0.0051
C9–H19 2.118 2.068 -0.0118
C9–H20 2.080 2.051 -0.0084
C9–H21 1.949 2.068 0.0452

NC(=O)C[C@@H](F)Cl:

Energy above the relaxed shape: 0.0075 hartree

{"atoms": ["N", "C", "O", "C", "C", "F", "Cl", "H", "H", "H", "H", "H"],
 "positions": [[-1.94, 2.702, -1.863], [0.225, 1.475, -1.203], [2.164, 1.525, -2.502], [0.269, 0.14, 1.391], [1.329, -2.521, 1.078], [1.631, -3.529, 3.341], [-0.952, -4.334, -0.552], [-2.158, 3.476, -3.58], [-3.522, 2.367, -0.809], [-1.527, 0.082, 2.234], [1.619, 1.277, 2.538], [3.011, -2.508, 0.075]],
 "forces": [[-0.012, -0.0118, 0.0211], [0.0254, 0.0031, -0.0113], [-0.025, -0.0022, 0.0137], [0.0335, 0.0168, -0.0246], [-0.0444, 0.0282, 0.0011], [0.0094, -0.0153, 0.0303], [-0.0015, -0.0065, -0.0077], [0.0047, -0.0011, -0.0009], [0.0115, 0.004, -0.0108], [-0.0224, -0.0021, 0.0144], [-0.0103, -0.0097, -0.0043], [0.0311, -0.0035, -0.0211]]}

Bond to hydrogen, length, relaxed length, force on H away from its neighbour:
N1–H8 1.896 1.900 -0.0002
N1–H9 1.930 1.894 -0.0160
C4–H10 1.985 2.057 0.0264
C4–H11 2.105 2.061 -0.0142
C5–H12 1.958 2.051 0.0375

CO[C@@](C)(O)c1ccc(C#N)cc1:

Energy above the relaxed shape: 0.0721 hartree

{"atoms": ["C", "O", "C", "C", "O", "C", "C", "C", "C", "C", "N", "C", "C", "H", "H", "H", "H", "H", "H", "H", "H", "H", "H", "H"],
 "positions": [[-2.064, 0.614, -4.7], [0.535, 0.659, -4.145], [1.377, 1.713, -1.82], [4.243, 1.499, -1.861], [0.686, 4.198, -1.738], [0.131, 0.256, 0.254], [0.254, -2.288, 0.13], [-0.74, -3.859, 2.244], [-1.742, -2.553, 4.285], [-2.625, -3.819, 6.345], [-3.557, -5.176, 8.154], [-1.75, 0.183, 4.361], [-0.792, 1.461, 2.439], [-2.282, 0.007, -6.692], [-3.124, -0.436, -3.339], [-2.659, 2.612, -4.536], [4.869, 2.499, -3.434], [4.992, 2.289, -0.196], [4.904, -0.56, -1.942], [1.485, 5.127, -2.964], [0.886, -3.139, -1.411], [-0.522, -5.741, 2.059], [-2.453, 1.029, 6.012], [-0.799, 3.538, 2.507]],
 "forces": [[0.0043, 0.041, -0.0078], [0.0278, -0.0188, -0.0145], [-0.0062, -0.0152, -0.0284], [-0.0135, -0.0582, 0.0104], [-0.0365, 0.0017, 0.0504], [0.0122, 0.0217, 0.0192], [-0.0531, -0.0189, 0.1026], [0.0172, 0.1054, -0.041], [0.0209, 0.0337, -0.0343], [-0.0932, -0.1363, 0.1772], [0.0721, 0.1052, -0.1358], [-0.0063, -0.0619, 0.014], [0.01, 0.0472, -0.0343], [0.0011, -0.0012, 0.0174], [-0.0083, -0.0146, 0.0038], [-0.0092, -0.0093, -0.0052], [0.0149, 0.0148, -0.0291], [0.0085, 0.0114, 0.0212], [-0.0114, 0.0305, -0.0026], [0.0252, 0.0213, -0.0356], [0.0301, -0.0378, -0.065], [-0.0002, -0.0616, 0.0031], [-0.0086, 0.0121, 0.017], [0.0021, -0.0121, -0.0025]]}

Bond to hydrogen, length, relaxed length, force on H away from its neighbour:
C1–H14 2.094 2.050 -0.0163
C1–H15 2.020 2.063 0.0145
C1–H16 2.091 2.057 -0.0067
C4–H17 1.966 2.061 0.0356
C4–H18 1.989 2.055 0.0255
C4–H19 2.164 2.055 -0.0324
O5–H20 1.733 1.815 0.0482
C7–H21 1.870 2.043 0.0809
C8–H22 1.904 2.041 0.0606
C12–H23 1.984 2.040 0.0224
C13–H24 2.078 2.040 -0.0122

C/N=C(/C[C@@H]1CO1)c1ccc(OC)cc1:

Energy above the relaxed shape: 0.0252 hartree

{"atoms": ["C", "N", "C", "C", "C", "C", "O", "C", "C", "C", "C", "O", "C", "C", "C", "H", "H", "H", "H", "H", "H", "H", "H", "H", "H", "H", "H", "H", "H", "H"],
 "positions": [[3.988, 4.034, 2.799], [4.596, 2.65, 0.513], [2.921, 1.367, -0.653], [3.859, -0.169, -2.888], [5.334, -2.447, -2.052], [5.435, -4.741, -3.581], [3.893, -4.636, -1.36], [0.183, 1.198, -0.028], [-1.276, 3.373, 0.353], [-3.961, 3.403, 0.93], [-4.978, 0.837, 1.101], [-7.48, 0.863, 1.668], [-8.693, -1.506, 1.904], [-3.561, -1.344, 0.712], [-1.002, -1.145, 0.123], [3.946, 6.051, 2.381], [5.514, 3.729, 4.144], [2.198, 3.499, 3.673], [5.117, 1.04, -3.987], [2.297, -0.77, -4.089], [6.89, -2.053, -0.78], [4.394, -4.803, -5.342], [7.052, -5.986, -3.446], [-0.406, 5.214, 0.192], [-4.965, 4.874, 1.175], [-8.619, -2.562, 0.134], [-10.644, -1.096, 2.376], [-7.844, -2.632, 3.408], [-4.408, -3.194, 0.85], [0.083, -2.849, -0.204]],
 "forces": [[0.0, -0.0002, 0.0001], [0.0004, 0.0, 0.0003], [-0.0006, 0.001, 0.0], [-0.0002, 0.0002, -0.0007], [0.0004, -0.0003, 0.0001], [0.0004, 0.0002, -0.0001], [-0.0002, -0.0002, 0.0005], [-0.0085, 0.0019, 0.0018], [-0.0438, 0.0216, 0.0098], [0.1262, -0.1779, -0.0307], [-0.0044, 0.0494, 0.0019], [-0.003, -0.0074, 0.0006], [-0.0013, -0.0003, -0.0001], [0.0025, 0.0073, -0.0003], [-0.0002, -0.0009, 0.0], [-0.0001, 0.0001, -0.0001], [0.0002, 0.0001, 0.0], [0.0, -0.0001, 0.0], [-0.0003, -0.0002, 0.0002], [0.0002, 0.0, 0.0002], [-0.0002, 0.0001, 0.0], [-0.0001, -0.0001, -0.0001], [-0.0002, 0.0002, 0.0], [0.0048, 0.0002, -0.001], [-0.0707, 0.1043, 0.0172], [0.0, 0.0001, 0.0001], [-0.0003, -0.0003, 0.0], [0.0001, -0.0001, 0.0002], [-0.0009, 0.0012, 0.0002], [0.0, 0.0, 0.0]]}

Bond to hydrogen, length, relaxed length, force on H away from its neighbour:
C1–H16 2.060 2.060 0.0001
C1–H17 2.057 2.057 0.0001
C1–H18 2.063 2.063 0.0000
C4–H19 2.062 2.062 -0.0004
C4–H20 2.060 2.060 -0.0003
C5–H21 2.048 2.048 -0.0001
C6–H22 2.047 2.047 0.0001
C6–H23 2.045 2.045 -0.0003
C9–H24 2.043 2.043 0.0023
C10–H25 1.798 2.042 0.1272
C13–H26 2.062 2.062 -0.0001
C13–H27 2.049 2.049 0.0002
C13–H28 2.062 2.062 0.0002
C14–H29 2.039 2.039 -0.0007
C15–H30 2.046 2.046 0.0000

CC#Cc1cc(C(F)(F)F)n[nH]1:

Energy above the relaxed shape: 0.3099 hartree

{"atoms": ["C", "C", "C", "C", "C", "C", "C", "F", "F", "F", "N", "N", "H", "H", "H", "H", "H"],
 "positions": [[-5.98, -5.013, -0.223], [-3.893, -3.152, -0.027], [-2.317, -1.746, 0.247], [-0.044, -0.116, 0.198], [1.456, 1.147, -1.419], [2.759, 2.685, 0.172], [5.388, 4.339, -0.891], [7.486, 3.754, 0.683], [5.741, 3.579, -3.085], [5.207, 6.287, -0.605], [2.172, 2.753, 2.402], [0.368, 0.964, 2.967], [-5.75, -6.742, 0.689], [-6.187, -5.92, -2.293], [-7.687, -4.266, 0.095], [1.603, 0.355, -3.43], [-0.36, 0.667, 4.256]],
 "forces": [[0.0561, -0.0214, -0.0865], [-0.1657, -0.1511, -0.0199], [0.1897, 0.1419, -0.0038], [-0.0841, -0.0199, 0.1131], [-0.0309, -0.074, -0.0487], [0.1179, 0.0616, -0.097], [-0.012, -0.5187, 0.0789], [0.0008, -0.034, -0.0138], [0.0288, -0.0301, -0.0959], [-0.0692, 0.5683, 0.049], [-0.0252, -0.0002, 0.1501], [0.2091, 0.0723, -0.4691], [0.0105, -0.0204, 0.0329], [0.0102, 0.0313, 0.0356], [-0.063, 0.0302, 0.0188], [0.0037, 0.0284, 0.0337], [-0.1766, -0.0642, 0.3224]]}

Bond to hydrogen, length, relaxed length, force on H away from its neighbour:
C1–H13 1.968 2.057 0.0344
C1–H14 2.269 2.054 -0.0459
C1–H15 1.890 2.056 0.0720
C5–H16 2.166 2.028 -0.0414
N12–H17 1.510 1.898 0.3730